Relaxed molecules: calculated positions (Å); atoms in the order of the SMILES, hydrogens last

CC(=O)N/C=C/C=C\c1ccc(N)cc1

Double bonds: C2=O3, C5=C6, C7=C8
Aromatic bonds: C9:C10, C9:C15, C10:C11, C11:C12, C12:C14, C14:C15

Angles: C1–C2–O3 123°, C1–C2–N4 115°, O3–C2–N4 122°, C2–N4–C5 123°, N4–C5–C6 124°, C5–C6–C7 122°, C6–C7–C8 127°, C7–C8–C9 127°, C8–C9–C10 123°, C8–C9–C15 120°, C10–C9–C15 117°, C9–C10–C11 121°, C10–C11–C12 121°, C11–C12–N13 121°, C11–C12–C14 118°, N13–C12–C14 121°, C12–C14–C15 120°, C9–C15–C14 122°

C5=C6 E: N4 and C7 on opposite sides
C7=C8 Z: C6 and C9 on the same side

atom x y z
C1 -1.194 -5.235 -1.348
C2 -1.240 -4.477 -0.046
O3 -1.605 -4.978 0.997
N4 -0.808 -3.176 -0.123
C5 -0.728 -2.342 0.987
C6 -0.300 -1.072 0.931
C7 -0.193 -0.247 2.115
C8 0.155 1.054 2.164
C9 0.416 1.946 1.028
C10 -0.349 1.930 -0.142
C11 -0.077 2.791 -1.195
C12 0.972 3.707 -1.113
N13 1.212 4.615 -2.148
C14 1.727 3.752 0.061
C15 1.445 2.892 1.111
H16 -0.226 -5.729 -1.432
H17 -1.330 -4.589 -2.213
H18 -1.967 -5.997 -1.332
H19 -0.522 -2.816 -1.016
H20 -1.048 -2.817 1.903
H21 0.009 -0.653 -0.020
H22 -0.379 -0.752 3.058
H23 0.280 1.496 3.146
H24 -1.190 1.255 -0.218
H25 -0.696 2.769 -2.084
H26 2.155 4.962 -2.182
H27 0.906 4.298 -3.053
H28 2.532 4.470 0.151
H29 2.041 2.944 2.013

CC(=O)N[C@@H]1C[C@H]1O

Double bond: C2=O3

Angles: C1–C2–O3 122°, C1–C2–N4 116°, O3–C2–N4 122°, C2–N4–C5 120°, N4–C5–C6 119°, N4–C5–C7 118°, C6–C5–C7 59°, C5–C6–C7 60°, C5–C7–C6 61°, C5–C7–O8 119°, C6–C7–O8 117°

atom x y z
C1 -2.161 1.824 -0.103
C2 -0.778 1.251 0.084
O3 0.069 1.800 0.766
N4 -0.533 0.075 -0.562
C5 0.771 -0.495 -0.542
C6 0.916 -1.989 -0.392
C7 1.251 -1.085 0.744
O8 2.596 -0.955 1.073
H9 -2.861 1.113 -0.535
H10 -2.529 2.161 0.861
H11 -2.090 2.693 -0.756
H12 -1.219 -0.280 -1.203
H13 1.527 0.010 -1.129
H14 0.017 -2.582 -0.316
H15 1.743 -2.445 -0.913
H16 0.553 -1.047 1.571
H17 2.727 -0.047 1.356